Enthalpies of isomers (computed, isolated molecules, 298.15 K, from a machine-learned potential, ±1.1 kJ/mol)

C13H12BNO2

isomer: ΔH relative to the lowest isomer listed (kJ/mol)
- OB(O)c1cccc(/C=C/c2ccncc2)c1: 0.0
- OB(O)c1cccc(/C=C\c2ccncc2)c1: 10.7

C13H24N2O4

- CO[C@H]1CC[C@]2(N)[C@H](NO)[C@@H](CCO)C[C@@]12C(C)=O: 59.5
- CO[C@H]1CC[C@@]2(N)[C@H](NO)[C@H](CCO)C[C@@]12C(C)=O: 0.0
- CO[C@H]1CC[C@]2(N)[C@H](NO)[C@@H](CCO)C[C@]12C(C)=O: 8.0

C16H16S

- SC/C=C\c1cccc(Cc2ccccc2)c1: 3.1
- SC/C=C/c1cccc(Cc2ccccc2)c1: 0.0

C7H14O2

- CO[C@@H]1CCC[C@@H]1OC: 7.6
- CO[C@H]1CCC[C@@H]1OC: 0.0